## Isomers, calculated (gas phase, 298.15 K)

### C14H26N2OS (±0.3 kcal/mol)

isomer: ΔH relative to the lowest isomer listed (kcal/mol)
CC(C)[C@]1(NN)C[C@@H]2C[C@H]3CCC[C@H]3O[C@H]2CS1: 0.0
CC(C)[C@]1(NN)C[C@H]2C[C@H]3CCC[C@@H]3O[C@@H]2CS1: 2.7
CC(C)[C@]1(NN)C[C@H]2C[C@@H]3CCC[C@@H]3O[C@@H]2CS1: 3.0
CC(C)[C@]1(NN)C[C@H]2C[C@H]3CCC[C@H]3O[C@H]2CS1: 3.6

### C7H8O (±0.18 kcal/mol)

C#CCC/C=C/C=O: 0.0
C#CCC/C=C\C=O: 2.6

### C12H11Br (±0.6 kcal/mol)

CCc1cccc2ccc(Br)cc12: 0.0
Br/C=C/C=C/C=C/c1ccccc1: 38.7

### C4H11BrN2 (±0.3 kcal/mol)

NCCC[C@H](N)Br: 0.0
NCC[C@H](N)CBr: 5.4
CN(C)CNCBr: 16.7

### C8H11NO2 (±0.2 kcal/mol)

C=CO[C@H](/C=C/OC)CC#N: 0.0
C=CO[C@H](/C=C\OC)CC#N: 0.3

### C8H10N2O (±0.2 kcal/mol)

CO[C@H]1N[C@@H]1c1ccncc1: 0.0
CO[C@H]1N[C@H]1c1ccncc1: 0.3

### C14H21Cl2NOS (±0.3 kcal/mol)

C#C[C@]1(C)S[C@](Cl)(CC[C@H]2CCC[C@@H]2N)OC[C@H]1Cl: 0.0
C#C[C@]1(C)S[C@](Cl)(CC[C@@H]2CCC[C@H]2N)OC[C@H]1Cl: 0.1
C#C[C@]1(C)S[C@](Cl)(CC[C@H]2CCC[C@H]2N)OC[C@H]1Cl: 0.6
C#C[C@]1(C)S[C@](Cl)(CC[C@H]2CCC[C@@H]2N)OC[C@@H]1Cl: 1.4

### C7H18OSi (±0.4 kcal/mol)

C[Si](C)(C)CCCCO: 0.0
CC[C@H](CO)[Si](C)(C)C: 0.3
CCCOC[Si](C)(C)C: 9.1
COC[SiH2]CC(C)(C)C: 32.8